## Bonds broken and formed, computed (gas phase, 298.15 K, bond dissociation enthalpies in kJ/mol, from a machine-learned potential, ±3 kJ/mol)

CC(=O)c1ccc2cc([N+](=O)[O-])oc2c1 + Cl (hydrogen chloride) → O=[N+]([O-])c1cc2ccc(Cl)cc2o1 + CC=O (acetaldehyde); broken C-C in CC(=O)c1ccc2cc([N+](=O)[O-])oc2c1 409.9, Cl-H in Cl (hydrogen chloride) 431.1; formed C-Cl in O=[N+]([O-])c1cc2ccc(Cl)cc2o1 403.0, C-H in CC=O (acetaldehyde) 372.9; ΔH 841.0 - 775.9 = 65.1 kJ/mol